Electron affinities of radicals (computed, isolated molecules, 298.15 K, ±1.8 kJ/mol)

radical: anion, electron affinity (kJ/mol)
FCCCCC[S]: FCCCCC[S-], 209.9